Conformers, computed (gas phase, atoms numbered as in the SMILES, hydrogens last, from a machine-learned potential, ±0.1 kcal/mol)

**FC[C@@H]1CCC=C[C@@H]1Cl**

conformer,shape,ΔE (kcal/mol)
1,F1-C2-C3-C4 -178°,0.00
2,F1-C2-C3-C4 -54°,1.73
3,F1-C2-C3-C4 42°,3.11
4,F1-C2-C3-C4 65°,3.93

**FC[C@@H]1CCC=C[C@H]1Cl**

conformer,shape,ΔE (kcal/mol)
1,F1-C2-C3-C4 60°,0.00
2,F1-C2-C3-C4 -175°,0.91
3,F1-C2-C3-C4 -174°,3.47